## Bond dissociation enthalpies (computed, isolated molecules, 298.15 K, from a machine-learned potential, ±2 kJ/mol)

### CS(=O)(=O)CCCCS

| bond | radicals formed | bond dissociation enthalpy (kJ/mol) |
| --- | --- | --- |
| C-S | [CH3] + O=[S](=O)CCCCS | 297 |
| C-S | C[S](=O)=O + [CH2]CCCS | 302 |
| C-S | [CH2]CCCS(C)(=O)=O + [SH] | 313 |
| C-C | [CH2]CCS(C)(=O)=O + [CH2]S | 349 |
| S-H | CS(=O)(=O)CCCC[S] + [H] | 362 |
| C-C | [CH2]CS(C)(=O)=O + [CH2]CS | 366 |
| C-C | [CH2]S(C)(=O)=O + [CH2]CCS | 387 |
| C-H | CS(=O)(=O)CCC[CH]S + [H] | 390 |
| C-H | CS(=O)(=O)C[CH]CCS + [H] | 408 |
| C-H | CS(=O)(=O)CC[CH]CS + [H] | 410 |
| C-H | CS(=O)(=O)[CH]CCCS + [H] | 417 |
| C-H | [CH2]S(=O)(=O)CCCCS + [H] | 436 |

### FC(F)(F)c1ccc(C2CS2)cc1

| bond | radicals formed | bond dissociation enthalpy (kJ/mol) |
| --- | --- | --- |
| C-H | FC(F)(F)c1ccc([C]2CS2)cc1 + [H] | 380 |
| C-H | FC(F)(F)c1ccc(C2[CH]S2)cc1 + [H] | 413 |
| C-C | FC(F)(F)c1cc[c]cc1 + [CH]1CS1 | 437 |
| C-C | F[C](F)F + [c]1ccc(C2CS2)cc1 | 463 |
| C-H | FC(F)(F)c1c[c]c(C2CS2)cc1 + [H] | 469 |
| C-H | FC(F)(F)c1[c]cc(C2CS2)cc1 + [H] | 478 |
| C-F | [F] + F[C](F)c1ccc(C2CS2)cc1 | 498 |